Acidities, calculated (gas phase, 298.15 K, ±1.9 kJ/mol)

COC(C)(O)C(C)(C)C

ion formed            atom  deprotonation enthalpy (kJ/mol)
COC(C)([O-])C(C)(C)C  O     1513.0

COC(C)(O)C(C)=O

ion formed            atom  deprotonation enthalpy (kJ/mol)
[CH2-]C(=O)C(C)(O)OC  C     1478.5
COC(C)([O-])C(C)=O    O     1488.6

COC(C)(O)C(N)=O

ion formed           atom  deprotonation enthalpy (kJ/mol)
COC(C)(O)C([NH-])=O  N     1462.6
COC(C)([O-])C(N)=O   O     1482.3

COC(C)(O)C1CC1

ion formed         atom  deprotonation enthalpy (kJ/mol)
COC(C)([O-])C1CC1  O     1514.7

COC(C)(O)C1CO1

ion formed         atom  deprotonation enthalpy (kJ/mol)
COC(C)([O-])C1CO1  O     1508.5

COC(C)(O)CB(O)O

ion formed          atom  deprotonation enthalpy (kJ/mol)
COC(C)(O)CB([O-])O  O     1459.8

COC(C)(O)CC(C)=O

ion formed             atom  deprotonation enthalpy (kJ/mol)
COC(C)(O)[CH-]C(C)=O   C     1468.1
[CH2-]C(=O)CC(C)(O)OC  C     1480.3
COC(C)([O-])CC(C)=O    O     1492.6